**Tautomers (computed, isolated molecules, 298.15 K, ±0.013 eV)**

tautomer A: tautomer B; ΔH (A to B) (eV); ΔG (A to B) (eV); B at equilibrium (%)
O=C1CON=N1: Oc1conn1; -0.162; -0.151; >99
O=C1CSN=N1: Oc1csnn1; -0.354; -0.327; >99
O=c1nccn[nH]1: Oc1nccnn1; 0.167; 0.179; <1
O=c1nncc[nH]1: Oc1nccnn1; -0.310; -0.291; >99
O=c1[nH]nc(F)o1: Oc1nnc(F)o1; 0.634; 0.650; <1
O=c1[nH]cn[nH]1: Oc1nnc[nH]1; 0.559; 0.563; <1
Oc1nc[nH]n1: Oc1nnc[nH]1; 0.254; 0.249; <1
O=c1nc[nH][nH]1: Oc1nnc[nH]1; -0.132; -0.139; >99
Oc1ncn[nH]1: Oc1nnc[nH]1; 0.287; 0.284; <1
O=c1nn[nH][nH]1: Oc1nnn[nH]1; -0.603; -0.603; >99
Oc1nn[nH]n1: Oc1nnn[nH]1; 0.055; 0.050; 12
O=c1[nH]nn[nH]1: Oc1nnn[nH]1; 0.370; 0.355; <1